Isomers (calculated, isolated molecules, 298.15 K, machine-learned potential, ±1.1 kJ/mol):

C10H18OS

isomer: enthalpy above the lowest of these (kJ/mol)
C=C[C@@H](OC/C=C/SC)C(C)C: 0
C=C[C@@H](OC/C=C\SC)C(C)C: 2

C13H21ClN2O2S

CC(=O)N[C@@H]1SC[C@@H]2C[C@@H](Cl)C[C@H]2[C@H](C(N)=O)[C@@H]1C: 0
CC(=O)N[C@@H]1SC[C@@H]2C[C@@H](Cl)C[C@H]2[C@@H](C(N)=O)[C@@H]1C: 7
CC(=O)N[C@@H]1SC[C@@H]2C[C@H](Cl)C[C@@H]2[C@@H](C(N)=O)[C@@H]1C: 16
CC(=O)N[C@@H]1SC[C@@H]2C[C@@H](Cl)C[C@@H]2[C@H](C(N)=O)[C@H]1C: 25